Calculated tautomeric equilibria (gas phase, 298.15 K, ±2 kJ/mol):

| tautomer A | tautomer B | ΔH (A to B) (kJ/mol) | ΔG (A to B) (kJ/mol) |
| --- | --- | --- | --- |
| O=[N+]([O-])C=C(c1ccc(Cl)cc1)C1CC1 | [O-][N+](O)=C=C(c1ccc(Cl)cc1)C1CC1 | 140.6 | 137.0 |
| OC(=COc1ccccc1)C1CC1 | O=C(COc1ccccc1)C1CC1 | -40.7 | -40.2 |
| OC(=COc1ccccc1)C1CC1 | OC(COc1ccccc1)=C1CC1 | 54.0 | 53.7 |